Conformers, calculated (isolated molecules, atoms numbered as in the SMILES, hydrogens last, ±0.004 eV):

**O=C(CCO)OCOc1ccccc1**

conformer,shape,ΔE (eV)
1,O1-C2-C3-C4 -9°; C2-C3-C4-O5 63°; C3-C4-O5-H19 -65°; O1-C2-O6-C7 -6°; C2-O6-C7-O8 -81°; hydrogen bond O5-H···O1 2.16 Å,0.000
2,O1-C2-C3-C4 -6°; C2-C3-C4-O5 63°; C3-C4-O5-H19 -66°; O1-C2-O6-C7 -7°; C2-O6-C7-O8 -130°; hydrogen bond O5-H···O1 2.16 Å,0.027
3,O1-C2-C3-C4 4°; C2-C3-C4-O5 -63°; C3-C4-O5-H19 68°; O1-C2-O6-C7 0°; C2-O6-C7-O8 179°; hydrogen bond O5-H···O1 2.19 Å,0.039
4,O1-C2-C3-C4 6°; C2-C3-C4-O5 -63°; C3-C4-O5-H19 67°; O1-C2-O6-C7 -4°; C2-O6-C7-O8 -82°; hydrogen bond O5-H···O1 2.19 Å,0.092

**O=C(CCO)OC[N+](=O)[O-]**

conformer,shape,ΔE (eV)
1,O1-C2-C3-C4 -4°; C2-C3-C4-O5 64°; C3-C4-O5-H15 -70°; O1-C2-O6-C7 5°; C2-O6-C7-N8 78°; hydrogen bond O5-H···O1 2.24 Å,0.000
2,O1-C2-C3-C4 -86°; C2-C3-C4-O5 -69°; C3-C4-O5-H15 71°; O1-C2-O6-C7 6°; C2-O6-C7-N8 78°; hydrogen bond O5-H···O9 2.10 Å,0.018
3,O1-C2-C3-C4 -1°; C2-C3-C4-O5 179°; C3-C4-O5-H15 177°; O1-C2-O6-C7 6°; C2-O6-C7-N8 79°,0.095
4,O1-C2-C3-C4 -98°; C2-C3-C4-O5 -180°; C3-C4-O5-H15 -180°; O1-C2-O6-C7 8°; C2-O6-C7-N8 78°,0.116
5,O1-C2-C3-C4 -2°; C2-C3-C4-O5 -176°; C3-C4-O5-H15 -74°; O1-C2-O6-C7 -5°; C2-O6-C7-N8 -79°,0.119

**O=C(CCO)OC[SiH3]**

conformer,shape,ΔE (eV)
1,O1-C2-C3-C4 -12°; C2-C3-C4-O5 64°; C3-C4-O5-H13 -64°; O1-C2-O6-C7 -1°; C2-O6-C7-Si8 179°; hydrogen bond O5-H···O1 2.14 Å,0.000
2,O1-C2-C3-C4 -10°; C2-C3-C4-O5 63°; C3-C4-O5-H13 -64°; O1-C2-O6-C7 -1°; C2-O6-C7-Si8 86°; hydrogen bond O5-H···O1 2.14 Å,0.015
3,O1-C2-C3-C4 128°; C2-C3-C4-O5 75°; C3-C4-O5-H13 -54°; O1-C2-O6-C7 0°; C2-O6-C7-Si8 177°,0.101
4,O1-C2-C3-C4 -134°; C2-C3-C4-O5 -75°; C3-C4-O5-H13 56°; O1-C2-O6-C7 1°; C2-O6-C7-Si8 88°,0.110
5,O1-C2-C3-C4 0°; C2-C3-C4-O5 -180°; C3-C4-O5-H13 180°; O1-C2-O6-C7 0°; C2-O6-C7-Si8 180°,0.117

**O=C(CCO)OCc1ccc([N+](=O)[O-])cc1**

conformer,shape,ΔE (eV)
1,O1-C2-C3-C4 -5°; C2-C3-C4-O5 64°; C3-C4-O5-H21 -67°; O1-C2-O6-C7 1°; C2-O6-C7-C8 84°; hydrogen bond O5-H···O1 2.19 Å,0.000
2,O1-C2-C3-C4 -6°; C2-C3-C4-O5 63°; C3-C4-O5-H21 -66°; O1-C2-O6-C7 1°; C2-O6-C7-C8 81°; hydrogen bond O5-H···O1 2.18 Å,0.001
3,O1-C2-C3-C4 -12°; C2-C3-C4-O5 64°; C3-C4-O5-H21 -64°; O1-C2-O6-C7 -3°; C2-O6-C7-C8 -85°; hydrogen bond O5-H···O1 2.14 Å,0.003
4,O1-C2-C3-C4 -8°; C2-C3-C4-O5 63°; C3-C4-O5-H21 -66°; O1-C2-O6-C7 -1°; C2-O6-C7-C8 179°; hydrogen bond O5-H···O1 2.16 Å,0.036
5,O1-C2-C3-C4 -8°; C2-C3-C4-O5 64°; C3-C4-O5-H21 -66°; O1-C2-O6-C7 -1°; C2-O6-C7-C8 179°; hydrogen bond O5-H···O1 2.17 Å,0.037

**O=C(CCc1ccccc1)OC[C@H]1CO1**

conformer,shape,ΔE (eV)
1,O1-C2-C3-C4 125°; C2-C3-C4-C5 -56°; C3-C4-C5-C6 -77°; O1-C2-O11-C12 -2°; C2-O11-C12-C13 -79°,0.000
2,O1-C2-C3-C4 -55°; C2-C3-C4-C5 -59°; C3-C4-C5-C6 98°; O1-C2-O11-C12 3°; C2-O11-C12-C13 78°,0.019
3,O1-C2-C3-C4 -38°; C2-C3-C4-C5 -68°; C3-C4-C5-C6 -83°; O1-C2-O11-C12 0°; C2-O11-C12-C13 -79°,0.045
4,O1-C2-C3-C4 -44°; C2-C3-C4-C5 -64°; C3-C4-C5-C6 98°; O1-C2-O11-C12 1°; C2-O11-C12-C13 -80°,0.047
5,O1-C2-C3-C4 -39°; C2-C3-C4-C5 -68°; C3-C4-C5-C6 -82°; O1-C2-O11-C12 -1°; C2-O11-C12-C13 -86°,0.050

**O=C(CCc1ccccc1)OCCO**

conformer,shape,ΔE (eV)
1,O1-C2-C3-C4 63°; C2-C3-C4-C5 58°; C3-C4-C5-C6 -103°; O1-C2-O11-C12 -1°; C2-O11-C12-C13 -83°,0.000
2,O1-C2-C3-C4 -57°; C2-C3-C4-C5 -60°; C3-C4-C5-C6 -83°; O1-C2-O11-C12 -1°; C2-O11-C12-C13 74°; hydrogen bond O14-H···O1 1.91 Å,0.032
3,O1-C2-C3-C4 -138°; C2-C3-C4-C5 51°; C3-C4-C5-C6 -148°; O1-C2-O11-C12 4°; C2-O11-C12-C13 83°,0.035
4,O1-C2-C3-C4 -40°; C2-C3-C4-C5 -67°; C3-C4-C5-C6 -83°; O1-C2-O11-C12 4°; C2-O11-C12-C13 -73°; hydrogen bond O14-H···O1 1.91 Å,0.069
5,O1-C2-C3-C4 -57°; C2-C3-C4-C5 -61°; C3-C4-C5-C6 94°; O1-C2-O11-C12 7°; C2-O11-C12-C13 -77°; hydrogen bond O14-H···O1 1.90 Å,0.070